Computed bond lengths and angles (gas phase, atoms numbered as in the SMILES, hydrogens last):

CO[C@](O)(CF)Cc1ccc(N)cc1

bond: length (Å)
C1-O2: 1.418
O2-C3: 1.403
C3-O4: 1.404
C3-C5: 1.521
C5-F6: 1.382
C3-C7: 1.530
C7-C8: 1.503
C8:C9: 1.394
C9:C10: 1.391
C10:C11: 1.393
C11-N12: 1.397
C11:C13: 1.398
C13:C14: 1.386
C14:C8: 1.397

angle: value (degrees)
C1-O2-C3: 115.5
O2-C3-O4: 111.9
O2-C3-C5: 112.6
O2-C3-C7: 105.6
O4-C3-C5: 103.5
O4-C3-C7: 112.0
C5-C3-C7: 111.5
C3-C5-F6: 109.9
C3-C7-C8: 112.4
C7-C8-C9: 120.7
C7-C8-C14: 121.5
C9-C8-C14: 117.7
C8-C9-C10: 121.5
C9-C10-C11: 120.3

CS[C@H]1C[N@@]1C

bond: length (Å)
C1-S2: 1.804
S2-C3: 1.773
C3-C4: 1.484
C4-N5: 1.456
N5-C6: 1.454
N5-C3: 1.465

angle: value (degrees)
C1-S2-C3: 98.8
S2-C3-C4: 117.4
S2-C3-N5: 123.8
C4-C3-N5: 59.2
C3-C4-N5: 59.7
C4-N5-C6: 115.6
C4-N5-C3: 61.1
C6-N5-C3: 118.6

O=C1N[C@H](S)[C@@H]1O

bond: length (Å)
O1=C2: 1.196
C2-N3: 1.381
N3-C4: 1.446
C4-S5: 1.816
C4-C6: 1.568
C6-O7: 1.380
C6-C2: 1.553

angle: value (degrees)
O1-C2-N3: 132.8
O1-C2-C6: 137.0
N3-C2-C6: 90.2
C2-N3-C4: 96.4
N3-C4-S5: 110.9
N3-C4-C6: 87.3
S5-C4-C6: 114.2
C4-C6-O7: 119.7
C4-C6-C2: 84.9
O7-C6-C2: 120.7

CSc1nncc(C(=O)O[C@H]2CC[C@H]2CC(C)C)n1

bond: length (Å)
C1-S2: 1.799
S2-C3: 1.744
C3:N4: 1.345
N4:N5: 1.321
N5:C6: 1.335
C6:C7: 1.390
C7-C8: 1.502
C8=O9: 1.206
C8-O10: 1.325
O10-C11: 1.432
C11-C12: 1.529
C12-C13: 1.547
C13-C14: 1.556
C14-C15: 1.524
C15-C16: 1.528
C16-C17: 1.524
C16-C18: 1.524
C7:N19: 1.325
N19:C3: 1.334
C14-C11: 1.539

angle: value (degrees)
C1-S2-C3: 100.2
S2-C3-N4: 113.6
S2-C3-N19: 120.0
N4-C3-N19: 126.4
C3-N4-N5: 118.2
N4-N5-C6: 118.8
N5-C6-C7: 120.9
C6-C7-C8: 119.5
C6-C7-N19: 121.2
C8-C7-N19: 119.3
C7-C8-O9: 122.3
C7-C8-O10: 112.0
O9-C8-O10: 125.7
C8-O10-C11: 115.5